## Reaction enthalpies from bond strengths (calculated, isolated molecules, 298.15 K, bond dissociation enthalpies in kcal/mol, machine-learned potential, ±0.4 kcal/mol)

CC=CC[SiH3] + CCl (chloromethane) -> C[SiH3] + CC=CCCl; broken Si-C in CC=CC[SiH3] 71.9, C-Cl in CCl (chloromethane) 83.6; formed Si-C in C[SiH3] 88.8, C-Cl in CC=CCCl 69.8; ΔH 155.5 - 158.6 = -3.1 kcal/mol